Reaction thermochemistry, calculated (gas phase, 298.15 K, from a machine-learned potential, ±3 kJ/mol)

reaction: heat of reaction (kJ/mol), ΔG (kJ/mol), log10 K
- CN(C)C1CCCC1C(C)(C)C + ClCl → CN(C)C1(Cl)CCCC1C(C)(C)C + Cl: -140.6, -136.8, 24.0
- Nc1ccccc1-c1ccccc1 + ClCl → Nc1cccc(Cl)c1-c1ccccc1 + Cl: -119.9, -118.0, 20.7